A relaxed molecule, calculated positions (Å). Atoms in the order of the SMILES, hydrogens last

O=[N+]([O-])C[C@H](O)Br

Angles: O1–N2–O3 125°, O1–N2–C4 117°, O3–N2–C4 118°, N2–C4–C5 112°, C4–C5–O6 115°, C4–C5–Br7 108°, O6–C5–Br7 112°

O1: at (-0.975, -1.632, -0.006)
N2: at (-1.029, -0.643, -0.733)
O3: at (-1.956, -0.361, -1.461)
C4: at (0.164, 0.256, -0.739)
C5: at (0.667, 0.546, 0.663)
O6: at (1.160, -0.537, 1.334)
Br7: at (-0.793, 1.447, 1.658)
H8: at (-0.135, 1.159, -1.256)
H9: at (0.933, -0.280, -1.295)
H10: at (1.443, 1.302, 0.609)
H11: at (0.521, -1.257, 1.228)